## Bond lengths and angles (computed, isolated molecules, atoms numbered as in the SMILES, hydrogens last)

### CN(C)/C=C\C(=O)OCOc1ccccc1

bond: length (Å)
- C1-N2: 1.446
- N2-C3: 1.448
- N2-C4: 1.345
- C4=C5: 1.363
- C5-C6: 1.447
- C6=O7: 1.210
- C6-O8: 1.376
- O8-C9: 1.412
- C9-O10: 1.397
- O10-C11: 1.370
- C11:C12: 1.392
- C12:C13: 1.394
- C13:C14: 1.387
- C14:C15: 1.393
- C15:C16: 1.386
- C16:C11: 1.394
- C1-H17: 1.090
- C1-H18: 1.092
- C1-H19: 1.087
- C3-H20: 1.087
- C3-H21: 1.090
- C3-H22: 1.088
- C4-H23: 1.085
- C5-H24: 1.079
- C9-H25: 1.089
- C9-H26: 1.084
- C12-H27: 1.079
- C13-H28: 1.081
- C14-H29: 1.080
- C15-H30: 1.081
- C16-H31: 1.080

angle: value (degrees)
- C1-N2-C3: 116.7
- C1-N2-C4: 119.9
- C3-N2-C4: 123.5
- N2-C4-C5: 130.6
- C4-C5-C6: 127.0
- C5-C6-O7: 128.1
- C5-C6-O8: 109.9
- O7-C6-O8: 121.8
- C6-O8-C9: 115.3
- O8-C9-O10: 112.0
- C9-O10-C11: 117.6
- O10-C11-C12: 124.3
- O10-C11-C16: 115.4
- C12-C11-C16: 120.3

### CN(C(=O)O)C(F)F

bond: length (Å)
- C1-N2: 1.459
- N2-C3: 1.365
- C3=O4: 1.208
- C3-O5: 1.348
- N2-C6: 1.407
- C6-F7: 1.356
- C6-F8: 1.358
- C1-H9: 1.087
- C1-H10: 1.085
- C1-H11: 1.085
- O5-H12: 0.963
- C6-H13: 1.083

angle: value (degrees)
- C1-N2-C3: 122.8
- C1-N2-C6: 119.0
- C3-N2-C6: 118.0
- N2-C3-O4: 125.9
- N2-C3-O5: 110.7
- O4-C3-O5: 123.5
- N2-C6-F7: 110.3
- N2-C6-F8: 110.4
- F7-C6-F8: 105.3

### CO[C@@H]1CCC[C@@H](C(=O)O)S1

bond: length (Å)
- C1-O2: 1.415
- O2-C3: 1.405
- C3-C4: 1.518
- C4-C5: 1.524
- C5-C6: 1.524
- C6-C7: 1.531
- C7-C8: 1.507
- C8=O9: 1.201
- C8-O10: 1.351
- C7-S11: 1.811
- S11-C3: 1.825
- C1-H12: 1.085
- C1-H13: 1.091
- C1-H14: 1.094
- C3-H15: 1.096
- C4-H16: 1.091
- C4-H17: 1.091
- C5-H18: 1.090
- C5-H19: 1.091
- C6-H20: 1.092
- C6-H21: 1.091
- C7-H22: 1.092
- O10-H23: 0.966

angle: value (degrees)
- C1-O2-C3: 113.5
- O2-C3-C4: 107.5
- O2-C3-S11: 113.6
- C4-C3-S11: 111.9
- C3-C4-C5: 113.0
- C4-C5-C6: 113.0
- C5-C6-C7: 111.5
- C6-C7-C8: 110.8
- C6-C7-S11: 112.1
- C8-C7-S11: 108.1
- C7-C8-O9: 126.4
- C7-C8-O10: 110.8
- O9-C8-O10: 122.8
- C7-S11-C3: 96.5

### O=C(O)c1cc2cccc(O)c2[nH]1

bond: length (Å)
- O1=C2: 1.208
- C2-O3: 1.345
- C2-C4: 1.458
- C4:C5: 1.374
- C5:C6: 1.427
- C6:C7: 1.408
- C7:C8: 1.376
- C8:C9: 1.413
- C9:C10: 1.377
- C10-O11: 1.364
- C10:C12: 1.398
- C12:N13: 1.363
- N13:C4: 1.373
- C12:C6: 1.410
- O3-H14: 0.965
- C5-H15: 1.075
- C7-H16: 1.080
- C8-H17: 1.080
- C9-H18: 1.083
- O11-H19: 0.960
- N13-H20: 1.004

angle: value (degrees)
- O1-C2-O3: 123.3
- O1-C2-C4: 123.9
- O3-C2-C4: 112.8
- C2-C4-C5: 131.6
- C2-C4-N13: 118.5
- C5-C4-N13: 109.9
- C4-C5-C6: 106.7
- C5-C6-C7: 134.3
- C5-C6-C12: 106.3
- C7-C6-C12: 119.4
- C6-C7-C8: 118.3
- C7-C8-C9: 121.7
- C8-C9-C10: 120.8
- C9-C10-O11: 125.3

### CP(C)c1cc(-c2ccc([N+](=O)[O-])cc2)on1

bond: length (Å)
- C1-P2: 1.830
- P2-C3: 1.840
- P2-C4: 1.822
- C4:C5: 1.425
- C5:C6: 1.359
- C6-C7: 1.459
- C7:C8: 1.398
- C8:C9: 1.385
- C9:C10: 1.387
- C10-N11: 1.468
- N11=O12: 1.222
- N11-O13: 1.222
- C10:C14: 1.385
- C14:C15: 1.387
- C6:O16: 1.345
- O16:N17: 1.399
- N17:C4: 1.312
- C15:C7: 1.397
- C1-H18: 1.088
- C1-H19: 1.088
- C1-H20: 1.089
- C3-H21: 1.090
- C3-H22: 1.090
- C3-H23: 1.089
- C5-H24: 1.075
- C8-H25: 1.080
- C9-H26: 1.078
- C14-H27: 1.078
- C15-H28: 1.079

angle: value (degrees)
- C1-P2-C3: 100.1
- C1-P2-C4: 99.6
- C3-P2-C4: 97.9
- P2-C4-C5: 127.0
- P2-C4-N17: 121.8
- C5-C4-N17: 111.1
- C4-C5-C6: 104.2
- C5-C6-C7: 133.2
- C5-C6-O16: 109.7
- C7-C6-O16: 117.0
- C6-C7-C8: 119.9
- C6-C7-C15: 120.4
- C8-C7-C15: 119.7
- C7-C8-C9: 120.5